# Calculated proton affinities of COCCOC(=O)C=CF (gas phase, 298.15 K, machine-learned potential, ±2 kJ/mol)

| ion formed | atom | proton affinity (kJ/mol) |
| --- | --- | --- |
| COCCOC(=[OH+])C=CF | O | 885 |
| COCC[OH+]C(=O)C=CF | O | 790 |